Tautomeric equilibria, computed (isolated molecules, 298.15 K, from a machine-learned potential, ±0.4 kcal/mol)

tautomer A	tautomer B	ΔH (A to B) (kcal/mol)	ΔG (A to B) (kcal/mol)
CNC(O)=CN	CNC(=O)CN	-21.5	-22.8
CNC(O)C=N	CNC(=O)CN	-23.6	-24.8
CN=C(O)CN	CNC(=O)CN	-13.4	-13.9
CN=C(O)COC	CNC(=O)COC	-14.7	-15.4
CNC(O)=COC	CNC(=O)COC	-25.3	-26.3
C=C(O)OCC(O)=NC	CNC(=O)COC(C)=O	-40.3	-41.6
CNC(O)=COC(C)=O	CNC(=O)COC(C)=O	-24.8	-26.6
C=C(O)OCC(=O)NC	CNC(=O)COC(C)=O	-25.4	-26.4
CN=C(O)COC(C)=O	CNC(=O)COC(C)=O	-12.6	-13.7
CN=C(O)COC(F)(F)F	CNC(=O)COC(F)(F)F	-15.9	-16.3
CNC(O)=COC(F)(F)F	CNC(=O)COC(F)(F)F	-27.2	-27.6
CNC(O)=CON=O	CNC(=O)CON=O	-24.0	-24.8
CN=C(O)CON=O	CNC(=O)CON=O	-15.7	-15.9
CN=C(O)COOC	CNC(=O)COOC	-14.8	-15.4